Distorted molecules, calculated positions (Å) and forces (eV/Å, ±0.009). Atoms in the order of the SMILES, hydrogens last

CC(=O)CC[C@@H](C=O)c1ccc([N+](=O)[O-])cc1

Energy above the relaxed shape: 2.335 eV

atom  x (Å)   y (Å)   z (Å)   Fx (eV/Å)  Fy (eV/Å)  Fz (eV/Å)
C1    1.382   3.258   -0.171  1.958      2.592      0.887
C2    1.439   2.164   0.793   -4.363     0.780      0.665
O3    2.428   1.620   1.103   2.772      -1.613     0.934
C4    -0.011  1.773   1.384   3.715      -4.489     -1.586
C5    0.153   0.365   2.290   -2.838     5.753      -0.148
C6    0.596   -0.736  1.551   4.644      -3.608     -3.501
C7    0.524   -2.022  2.326   2.166      -0.659     -4.153
O8    -0.011  -2.078  3.340   -2.784     -0.396     5.499
C9    -0.049  -0.999  0.158   4.596      1.832      2.120
C10   0.756   -0.799  -0.951  -1.863     0.193      -3.948
C11   0.059   -0.878  -2.266  2.312      -0.607     2.906
C12   -1.230  -1.314  -2.277  -0.050     1.169      -0.457
N13   -1.906  -1.426  -3.611  2.227      -0.789     3.657
O14   -3.007  -1.818  -3.545  -4.259     -0.871     -0.519
O15   -1.238  -1.306  -4.573  1.627      0.887      -2.929
C16   -1.946  -1.528  -1.117  -0.877     -0.409     -0.515
C17   -1.332  -1.332  0.103   -3.674     -1.649     0.060
H18   0.805   4.122   0.182   0.113      -0.268     0.238
H19   0.925   2.987   -1.038  -1.444     -1.103     -2.471
H20   2.393   3.612   -0.451  -0.469     -0.238     0.323
H21   -0.588  1.542   0.461   -0.225     0.505      0.947
H22   -0.336  2.505   2.017   -1.229     2.007      1.183
H23   0.746   0.636   3.149   0.208      -0.253     0.224
H24   -0.889  0.253   2.588   0.028      -0.379     0.493
H25   1.780   -0.643  1.335   -2.494     -0.068     0.348
H26   0.963   -2.984  1.928   0.073      0.853      -0.464
H27   1.815   -0.524  -1.030  -0.583     -0.148     0.789
H28   0.614   -0.797  -3.172  0.185      0.336      -0.445
H29   -2.959  -1.890  -1.245  0.039      0.150      0.356
H30   -1.909  -1.599  1.009   0.489      0.492      -0.495

CNC(=S)NCc1ccccc1

Energy above the relaxed shape: 4.757 eV

atom  x (Å)   y (Å)   z (Å)   Fx (eV/Å)  Fy (eV/Å)  Fz (eV/Å)
C1    1.306   -2.545  1.499   -4.482     -2.193     1.369
N2    1.284   -1.298  0.968   -4.177     7.390      -1.784
C3    2.131   -0.839  0.065   3.391      -1.609     -1.095
S4    3.519   -1.781  -0.468  -1.494     0.741      0.570
N5    2.032   0.403   -0.434  -2.178     -0.674     1.880
C6    1.052   1.357   0.079   3.218      1.355      -4.128
C7    -0.279  1.150   -0.361  -4.775     -0.114     5.083
C8    -1.342  1.451   0.638   1.456      -0.817     -4.428
C9    -2.665  1.322   0.290   9.128      -0.959     -0.938
C10   -3.025  0.750   -0.782  -3.748     -6.659     -9.621
C11   -2.134  0.151   -1.751  4.632      5.888      7.875
C12   -0.687  0.557   -1.462  -2.225     -3.695     -5.345
H13   1.157   -3.240  0.721   0.517      -1.347     -0.854
H14   0.305   -2.666  2.085   2.012      0.216      -0.374
H15   2.150   -2.715  2.068   1.594      -0.582     1.186
H16   0.298   -0.617  0.909   3.337      -3.067     0.752
H17   2.718   0.595   -1.093  1.179      0.711      -1.157
H18   1.210   1.509   1.081   -0.004     0.424      2.413
H19   1.265   2.278   -0.500  0.725      0.064      0.844
H20   -1.092  2.013   1.438   0.863      1.366      2.781
H21   -3.289  1.640   0.847   -7.935     4.069      7.336
H22   -4.113  0.445   -1.081  1.669      1.223      1.140
H23   -2.245  -0.190  -2.647  -1.600     -2.344     -4.914
H24   0.069   0.212   -2.262  -1.105     0.614      1.410

OB(O)CC#Cc1ccccc1

Energy above the relaxed shape: 1.831 eV

atom  x (Å)   y (Å)   z (Å)   Fx (eV/Å)  Fy (eV/Å)  Fz (eV/Å)
O1    0.290   -4.267  2.534   1.695      -5.040     2.814
B2    0.304   -3.198  1.849   3.058      3.011      -2.678
O3    1.507   -2.725  1.342   -0.409     -0.190     0.281
C4    -0.952  -2.439  1.572   -3.939     2.915      0.385
C5    -0.844  -1.134  0.766   0.156      -2.920     1.871
C6    -0.502  -0.159  0.157   -0.188     0.473      -0.233
C7    -0.258  1.032   -0.581  0.351      -2.955     3.144
C8    0.473   2.005   -0.060  3.484      3.263      4.916
C9    0.778   3.180   -0.738  0.400      -1.589     2.082
C10   0.306   3.284   -1.991  -0.274     3.312      -3.280
C11   -0.510  2.379   -2.593  1.334      -3.709     4.629
C12   -0.666  1.150   -1.797  -4.624     1.174      -8.360
H13   1.190   -4.715  2.637   -1.987     1.118      -0.266
H14   1.326   -1.903  0.879   0.223      0.073      -0.134
H15   -1.727  -3.074  1.092   0.457      0.290      0.308
H16   -1.409  -2.187  2.627   0.660      -0.315     -1.905
H17   0.874   1.904   1.045   -0.876     0.116      -2.359
H18   1.397   3.908   -0.257  0.131      0.364      -0.045
H19   0.515   4.197   -2.583  0.033      -0.478     0.547
H20   -0.852  2.445   -3.544  -1.049     0.257      -2.555
H21   -1.382  0.391   -2.267  1.364      0.828      0.839